Calculated electron affinities of radicals (isolated molecules, 298.15 K, machine-learned potential, ±0.5 kcal/mol)

radical,anion,electron affinity (kcal/mol)
CSc1ccc([NH])nc1,CSc1ccc([NH-])nc1,50.7
CSc1ccc([N]C(C)=O)cn1,CSc1ccc([N-]C(C)=O)cn1,65.2
[CH2]C(=O)Nc1ccc(SC)nc1,[CH2-]C(=O)Nc1ccc(SC)nc1,49.0